## Geometry, computed (isolated molecules, Å, at the energy minimum)

21
C7H13N
H -0.1764 2.0018 -3.1068
C 0.4566 0.8345 -0.6949
C -0.5706 0.6114 0.4207
H -0.3495 1.2774 1.2573
C -1.1030 -1.7485 0.0147
C 0.4885 2.2653 -1.1264
C 0.9247 -2.3510 1.9275
C 0.4157 -1.1193 1.7725
H -0.3312 -2.1026 -0.6796
H 0.5951 -3.1971 1.3447
H 0.1594 3.7448 -2.5930
H -1.9274 -1.3306 -0.5596
H 1.6807 -2.5176 2.6776
N -0.6141 -0.7458 0.9311
H 0.7978 2.9899 -0.3795
H 0.2182 0.1992 -1.5498
C 0.1374 2.6955 -2.3374
H -1.4709 -2.6067 0.5754
H 0.7956 -0.3018 2.3742
H -1.5647 0.8731 0.0546
H 1.4381 0.5283 -0.3233
SMILES: C=CCCN(C)C=C

23
C6H15NSi
C -1.0868 -2.0753 1.1633
H 0.8459 2.0311 -0.1882
H 1.8084 -1.0938 2.3627
N -1.9725 0.7121 -0.3234
H 2.0240 -1.0772 -1.1751
H -1.7121 -1.6017 1.9215
H 2.0302 0.4306 1.5087
C -0.6454 2.8049 -1.5470
H 0.6895 0.2419 2.6385
C 1.2454 -1.7429 -0.8005
H 0.0277 3.5397 -1.9860
H 1.7359 -2.6242 -0.3835
H -1.3211 2.4430 -2.3186
H 0.6424 -2.0655 -1.6501
H -2.4236 -0.0789 0.1369
H 0.7732 1.1832 -1.7045
C 1.2810 -0.2703 1.8788
Si 0.1960 -0.8976 0.4932
H -1.2549 3.2947 -0.7909
C -0.6958 0.5784 -0.3010
H -1.7376 -2.4599 0.3768
H -0.5954 -2.9300 1.6311
C 0.1456 1.6576 -0.9426
SMILES: CCC(=N)[Si](C)(C)C

16
C8H6FN
C 0.9982 -1.2753 -0.1236
H 0.5080 -3.1686 -1.0246
H -2.0853 3.6624 0.6468
C -1.3397 1.5854 0.1216
F 2.6114 0.5191 1.1334
H -1.8022 -2.4576 -1.5986
C -1.7216 2.6937 0.4082
C 1.3471 1.0185 0.8780
C 0.5105 -0.0127 0.1803
C 0.1648 -2.1765 -0.7712
N -1.6200 -0.5743 -0.8111
H 2.0103 -1.5376 0.1447
H 1.4553 1.9121 0.2638
H 0.8995 1.3042 1.8297
C -0.8088 0.2874 -0.1846
C -1.1275 -1.7800 -1.0927
SMILES: C#Cc1ncccc1CF

29
C7H15NO4S2
C 1.0433 0.7697 0.6761
H 0.5516 -1.8943 -1.4433
O -1.6200 -2.4274 -2.2682
H -0.6855 1.7882 -0.1195
H 2.3775 -0.4131 -0.5373
S 2.1501 2.1625 0.8178
S -2.1186 -1.8846 -1.0471
H 2.0699 2.6146 -1.5062
H 2.5269 4.0091 -0.4970
H 1.3079 0.2145 1.5839
O -3.3594 -1.1830 -0.9969
C 0.4198 -1.3101 -0.5373
H -2.9700 -3.8970 -0.2433
C -2.2116 -3.2086 0.1201
H -2.5019 -2.8104 1.0889
H -1.1178 -0.6687 1.6227
O 3.4880 1.6554 0.7111
C -1.2953 -0.0784 0.7129
C -0.4249 1.1702 0.7414
H 0.6579 -1.9424 0.3294
H 1.1515 0.4688 -1.4594
N -0.9717 -0.8632 -0.4783
H 0.8157 3.5228 -0.5894
C 1.3362 -0.0950 -0.5434
H -2.3469 0.1887 0.6689
C 1.8425 3.1701 -0.6012
H -0.6197 1.7408 1.6480
O 1.7520 2.9085 1.9769
H -1.2474 -3.7078 0.1697
SMILES: CS(=O)(=O)C1CCN(S(C)(=O)=O)CC1

27
C11H7F3N2O3S
H -1.3157 3.1524 -3.0481
C 0.6993 2.6839 -2.5101
H 1.1357 3.3754 -3.2178
C -0.6769 2.5512 -2.4181
H 0.5008 -1.4180 0.0500
C -1.2331 1.6308 -1.5418
C 0.9655 1.0347 -0.7922
H -2.7685 -4.3957 2.8628
S 3.2745 2.1616 -1.8866
H 3.6581 1.1097 -1.1591
O -0.8828 -4.3105 2.0622
F 2.5767 1.9516 1.2767
C -2.0971 -3.7889 2.2822
F 0.8921 0.8362 1.9790
C -0.9451 -2.3928 1.1018
F 2.8297 -0.0982 1.8864
H -2.3014 1.4943 -1.4667
H -3.0526 -1.8977 1.6979
C -0.4163 0.8419 -0.7356
N -0.1443 -3.4115 1.3043
O 1.8140 0.2711 0.0228
C 1.5439 1.9266 -1.6954
C -1.1314 -0.1730 0.1142
N -0.4557 -1.3350 0.3525
O -2.2695 0.0236 0.4897
C 2.0200 0.7475 1.2836
C -2.2199 -2.5713 1.7054
SMILES: O=C(Nc1ccon1)c1cccc(S)c1OC(F)(F)F

8
CH3FN2O
O -1.4621 0.5908 -0.5949
C -0.4425 0.1198 -0.1764
H -1.1743 -1.5816 0.5774
H 0.5195 -1.5586 0.4744
N 0.8517 0.6768 -0.3896
F 0.7203 1.9420 -0.9496
H 1.3200 0.8435 0.4952
N -0.3326 -1.0328 0.5637
SMILES: NC(=O)NF